Computed effects of one substituent (gas phase, 298.15 K, machine-learned potential, ±2 kJ/mol):

**Bond dissociation enthalpy**

substituent: molecule | product | bond dissociation enthalpy (kJ/mol)
acetamido: CC(=O)NCC(C)CS(C)(=O)=O | [CH2]C(CNC(C)=O)CS(C)(=O)=O + [H] | 427.2
methoxycarbonyl: COC(=O)CC(C)CS(C)(=O)=O | [CH2]C(CC(=O)OC)CS(C)(=O)=O + [H] | 427.9
acetoxy: CC(=O)OCC(C)CS(C)(=O)=O | [CH2]C(COC(C)=O)CS(C)(=O)=O + [H] | 430.5
methylsulfonyl: CC(CS(C)(=O)=O)CS(C)(=O)=O | [CH2]C(CS(C)(=O)=O)CS(C)(=O)=O + [H] | 429.2
ethyl: CCCC(C)CS(C)(=O)=O | [CH2]C(CCC)CS(C)(=O)=O + [H] | 425.6
acetyl: CC(=O)CC(C)CS(C)(=O)=O | [CH2]C(CC(C)=O)CS(C)(=O)=O + [H] | 427.3
formyl: CC(CC=O)CS(C)(=O)=O | [CH2]C(CC=O)CS(C)(=O)=O + [H] | 429.5
methylthio: CSCC(C)CS(C)(=O)=O | [CH2]C(CSC)CS(C)(=O)=O + [H] | 427.8
H: CC(C)CS(C)(=O)=O | [CH2]C(C)CS(C)(=O)=O + [H] | 427.1
vinyl: C=CCC(C)CS(C)(=O)=O | [CH2]C(CC=C)CS(C)(=O)=O + [H] | 428.4
cyano: CC(CC#N)CS(C)(=O)=O | [CH2]C(CC#N)CS(C)(=O)=O + [H] | 432.7
phenyl: CC(Cc1ccccc1)CS(C)(=O)=O | [CH2]C(Cc1ccccc1)CS(C)(=O)=O + [H] | 428.9
nitro: CC(C[N+](=O)[O-])CS(C)(=O)=O | [CH2]C(C[N+](=O)[O-])CS(C)(=O)=O + [H] | 429.3
benzyl: CC(CCc1ccccc1)CS(C)(=O)=O | [CH2]C(CCc1ccccc1)CS(C)(=O)=O + [H] | 426.5
fluoro: CC(CF)CS(C)(=O)=O | [CH2]C(CF)CS(C)(=O)=O + [H] | 429.1
isopropyl: CC(C)CC(C)CS(C)(=O)=O | [CH2]C(CC(C)C)CS(C)(=O)=O + [H] | 426.6
mercapto: CC(CS)CS(C)(=O)=O | [CH2]C(CS)CS(C)(=O)=O + [H] | 428.7
carbamoyl: CC(CC(N)=O)CS(C)(=O)=O | [CH2]C(CC(N)=O)CS(C)(=O)=O + [H] | 427.2
dimethylamino: CC(CN(C)C)CS(C)(=O)=O | [CH2]C(CN(C)C)CS(C)(=O)=O + [H] | 427.4
amino: CC(CN)CS(C)(=O)=O | [CH2]C(CN)CS(C)(=O)=O + [H] | 430.7

carboxy: CCc1ccc2c(C(=O)O)c[nH]c2c1 | CCc1[c]c2[nH]cc(C(=O)O)c2cc1 + [H] | 475.5
amino: CCc1ccc2c(N)c[nH]c2c1 | CCc1[c]c2[nH]cc(N)c2cc1 + [H] | 474.3
acetamido: CCc1ccc2c(NC(C)=O)c[nH]c2c1 | CCc1[c]c2[nH]cc(NC(C)=O)c2cc1 + [H] | 475.2
ethyl: CCc1ccc2c(CC)c[nH]c2c1 | CCc1[c]c2[nH]cc(CC)c2cc1 + [H] | 473.9
methoxy: CCc1ccc2c(OC)c[nH]c2c1 | CCc1[c]c2[nH]cc(OC)c2cc1 + [H] | 474.9
chloro: CCc1ccc2c(Cl)c[nH]c2c1 | CCc1[c]c2[nH]cc(Cl)c2cc1 + [H] | 475.2
benzyl: CCc1ccc2c(Cc3ccccc3)c[nH]c2c1 | CCc1[c]c2[nH]cc(Cc3ccccc3)c2cc1 + [H] | 474.1
cyano: CCc1ccc2c(C#N)c[nH]c2c1 | CCc1[c]c2[nH]cc(C#N)c2cc1 + [H] | 476.5
methylsulfonyl: CCc1ccc2c(S(C)(=O)=O)c[nH]c2c1 | CCc1[c]c2[nH]cc(S(C)(=O)=O)c2cc1 + [H] | 475.7
methoxycarbonyl: CCc1ccc2c(C(=O)OC)c[nH]c2c1 | CCc1[c]c2[nH]cc(C(=O)OC)c2cc1 + [H] | 475.3
carbamoyl: CCc1ccc2c(C(N)=O)c[nH]c2c1 | CCc1[c]c2[nH]cc(C(N)=O)c2cc1 + [H] | 474.8
dimethylamino: CCc1ccc2c(N(C)C)c[nH]c2c1 | CCc1[c]c2[nH]cc(N(C)C)c2cc1 + [H] | 474.2
isopropyl: CCc1ccc2c(C(C)C)c[nH]c2c1 | CCc1[c]c2[nH]cc(C(C)C)c2cc1 + [H] | 473.8
hydroxy: CCc1ccc2c(O)c[nH]c2c1 | CCc1[c]c2[nH]cc(O)c2cc1 + [H] | 474.8
formyl: CCc1ccc2c(C=O)c[nH]c2c1 | CCc1[c]c2[nH]cc(C=O)c2cc1 + [H] | 475.2
nitro: CCc1ccc2c([N+](=O)[O-])c[nH]c2c1 | CCc1[c]c2[nH]cc([N+](=O)[O-])c2cc1 + [H] | 476.6
aminomethyl: CCc1ccc2c(CN)c[nH]c2c1 | CCc1[c]c2[nH]cc(CN)c2cc1 + [H] | 474.0
tert-butyl: CCc1ccc2c(C(C)(C)C)c[nH]c2c1 | CCc1[c]c2[nH]cc(C(C)(C)C)c2cc1 + [H] | 473.6
bromo: CCc1ccc2c(Br)c[nH]c2c1 | CCc1[c]c2[nH]cc(Br)c2cc1 + [H] | 475.3
acetoxy: CCc1ccc2c(OC(C)=O)c[nH]c2c1 | CCc1[c]c2[nH]cc(OC(C)=O)c2cc1 + [H] | 475.4

**Deprotonation enthalpy**

substituent: molecule | product | deprotonation enthalpy (kJ/mol)
formyl: NCc1cccc(NCC=O)c1 | NCc1cccc(N[CH-]C=O)c1 | 1466.7
methylsulfonyl: CS(=O)(=O)CNc1cccc(CN)c1 | CS(=O)(=O)[CH-]Nc1cccc(CN)c1 | 1498.6
nitro: NCc1cccc(NC[N+](=O)[O-])c1 | NCc1cccc(N[CH-][N+](=O)[O-])c1 | 1452.6
acetyl: CC(=O)CNc1cccc(CN)c1 | CC(=O)[CH-]Nc1cccc(CN)c1 | 1475.9
carbamoyl: NCc1cccc(NCC(N)=O)c1 | NCc1cccc(N[CH-]C(N)=O)c1 | 1527.5
methoxycarbonyl: COC(=O)CNc1cccc(CN)c1 | COC(=O)[CH-]Nc1cccc(CN)c1 | 1507.3
cyano: N#CCNc1cccc(CN)c1 | N#C[CH-]Nc1cccc(CN)c1 | 1508.8
carboxy: NCc1cccc(NCC(=O)O)c1 | NCc1cccc(N[CH-]C(=O)O)c1 | 1494.5